# Enthalpies of homolysis (calculated, gas phase, 298.15 K, machine-learned potential, ±2 kJ/mol)

## c1ccc(CC2C3CC23)cc1

bond,radicals formed,enthalpy of homolysis (kJ/mol)
C-C,[CH2]c1ccccc1 + [CH]1C2CC12,329
C-H,[CH](c1ccccc1)C1C2CC12 + [H],360
C-H,c1ccc(C[C]2C3CC23)cc1 + [H],417
C-C,[c]1ccccc1 + [CH2]C1C2CC12,417
C-H,[CH]1C2C1C2Cc1ccccc1 + [H],419
C-H,[c]1cccc(CC2C3CC23)c1 + [H],471
C-H,[c]1ccccc1CC1C2CC12 + [H],471
C-H,[c]1ccc(CC2C3CC23)cc1 + [H],472
C-H,c1ccc(CC2[C]3CC32)cc1 + [H],473

## C#CC1C2C=CC12

bond,radicals formed,enthalpy of homolysis (kJ/mol)
C-H,C#C[C]1C2C=CC12 + [H],414
C-H,C#CC1C2[C]=CC21 + [H],462
C-H,C#CC1[C]2C=CC21 + [H],472
C-C,[C]#C + [CH]1C2C=CC12,552
C-H,[C]#CC1C2C=CC12 + [H],553